## Calculated electron affinities of radicals (isolated molecules, 298.15 K, ±0.5 kcal/mol)

{"radical": "NCC1CO[C](C(=O)O)C1", "anion": "NCC1CO[C-](C(=O)O)C1", "electron_affinity_kcal_per_mol": 27.3}
{"radical": "[NH]CC1COC(C(=O)O)C1", "anion": "[NH-]CC1COC(C(=O)O)C1", "electron_affinity_kcal_per_mol": 30.6}
{"radical": "C=C(C)[S]", "anion": "C=C(C)[S-]", "electron_affinity_kcal_per_mol": 49.8}
{"radical": "[S]c1cccnc1C1CC1", "anion": "[S-]c1cccnc1C1CC1", "electron_affinity_kcal_per_mol": 59.2}
{"radical": "NCC1COC(C([O])=O)C1", "anion": "NCC1COC(C(=O)[O-])C1", "electron_affinity_kcal_per_mol": 84.1}